## Enthalpies of homolysis of CC(=O)NCC=CC(=O)CC(N)=O (computed, gas phase, 298.15 K, ±0.6 kcal/mol)

bond	radicals formed	enthalpy of homolysis (kcal/mol)
N-H	CC(=O)NCC=CC(=O)CC([NH])=O + [H]	114.2
N-H	CC(=O)[N]CC=CC(=O)CC(N)=O + [H]	108.8
C-H	CC(=O)NC[C]=CC(=O)CC(N)=O + [H]	108.4
C-H	CC(=O)NCC=[C]C(=O)CC(N)=O + [H]	104.8
C-N	CC(=O)NCC=CC(=O)C[C]=O + [NH2]	100.8
C-H	[CH2]C(=O)NCC=CC(=O)CC(N)=O + [H]	98.9
C-C	[CH]=CCNC(C)=O + NC(=O)C[C]=O	98.0
C-N	C[C]=O + [NH]CC=CC(=O)CC(N)=O	96.9
C-C	[CH2]NC(C)=O + [CH]=CC(=O)CC(N)=O	94.7
C-H	CC(=O)NCC=CC(=O)[CH]C(N)=O + [H]	90.6
C-C	[CH3] + NC(=O)CC(=O)C=CCN[C]=O	89.0
C-C	[CH2]C(=O)C=CCNC(C)=O + N[C]=O	82.2
C-C	CC(=O)NCC=C[C]=O + [CH2]C(N)=O	81.2
C-N	CC([NH])=O + [CH2]C=CC(=O)CC(N)=O	78.1
C-H	CC(=O)N[CH]C=CC(=O)CC(N)=O + [H]	71.0